Calculated reaction enthalpies from bond strengths (gas phase, 298.15 K, bond dissociation enthalpies in kJ/mol, machine-learned potential, ±1.9 kJ/mol)

CC(N)O + S → CC(N)(O)S + [H][H]; broken C-H in CC(N)O 392.2, S-H in S 380.5; formed C-S in CC(N)(O)S 293.4, H-H in [H][H] 435.4; ΔH 772.7 - 728.8 = 43.9 kJ/mol

C=CC(=O)OCCOC + ClCl → C=CC(=O)OC(Cl)COC + Cl; broken C-H in C=CC(=O)OCCOC 411.1, Cl-Cl in ClCl 242.0; formed C-Cl in C=CC(=O)OC(Cl)COC 347.0, H-Cl in Cl 431.1; ΔH 653.1 - 778.1 = -125.0 kJ/mol